Calculated geometry of O=C(O)N1[C@H](C(F)F)C[C@H]2CCC[C@H]21, C9H13F2NO2 (gas phase, Å, at the energy minimum)

27
C9H13F2NO2
C -0.1639 -2.6170 0.8812
H 0.2512 2.9248 -2.0217
H -1.7966 1.0859 3.3263
H -0.9086 2.3411 0.3611
H -0.7659 1.4948 -1.9369
H -0.6849 -2.7623 1.8242
O -1.1740 1.0801 2.5912
H 2.2650 1.5808 -1.5799
C -0.7012 -1.4500 0.0752
C 1.3400 1.0320 -1.7665
F -0.2690 -3.7521 0.1418
N -0.6410 -0.2185 0.8435
C 0.1424 1.9540 -1.5417
F 1.1614 -2.4350 1.1463
H 2.0895 -0.5229 -0.4140
C 1.1518 -0.0590 -0.7095
O -2.3022 -0.8475 2.2652
H 1.1517 0.7346 1.3483
H 0.7924 2.7791 0.3407
C 0.1487 -1.1379 -1.1510
H 1.3946 0.6221 -2.7750
H 0.6413 -2.0274 -1.5365
H -0.4980 -0.7473 -1.9366
H -1.7351 -1.6888 -0.1708
C -1.4394 -0.0653 1.9196
C 0.0669 2.0470 -0.0175
C 0.4830 0.6547 0.4929

Rotational constants (GHz): 0.889, 0.660, 0.442